# Geometry and vibrations (calculated, isolated molecules, Å, at the energy minimum)

## O=C=C(Cc1ccc(Cl)cc1)c1ccc(Cl)cc1, C15H10Cl2O

Harmonic vibrations (cm^-1): 17, 24, 39, 54, 88, 97, 116, 182, 220, 254, 280, 311, 335, 367, 375, 402, 413, 415, 467, 496, 501, 544, 578, 638, 642, 671, 699, 716, 725, 772, 820, 828, 831, 838, 844, 924, 956, 967, 974, 985, 1029, 1034, 1054, 1121, 1122, 1125, 1133, 1196, 1208, 1210, 1223, 1271, 1292, 1302, 1318, 1337, 1353, 1403, 1436, 1450, 1482, 1530, 1536, 1613, 1622, 1645, 1647, 2168, 3030, 3070, 3167, 3172, 3186, 3198, 3212, 3212, 3213, 3214
Zero-point energy: 538 kJ/mol
Entropy at 298.15 K (vibrations below 60 cm^-1 counted as 60): 537.0 J/(mol K)
Rotational constants (GHz): 0.437, 0.180, 0.140

28
C15H10Cl2O
C 2.843 0.311 1.105
C -1.321 -0.044 -2.635
O -0.091 -3.391 -2.319
H -0.084 -2.822 0.869
H 1.693 0.448 4.291
H 1.869 -0.694 -0.514
H 3.668 0.667 0.506
C -0.335 -1.770 0.717
C -1.123 -0.259 -1.265
C -1.446 0.774 -0.382
C -1.956 1.982 -0.848
C 1.831 -0.457 0.541
H -1.977 1.310 -4.167
H -1.076 -0.823 -3.347
C 2.781 0.627 2.455
Cl -2.774 3.666 -2.795
C -2.144 2.164 -2.208
C 0.723 -0.577 2.662
C 0.763 -0.911 1.309
C 1.727 0.188 3.243
H -1.291 0.652 0.680
C -0.591 -1.530 -0.752
H -1.261 -1.598 1.272
H -0.104 -0.915 3.273
C -1.828 1.154 -3.109
C -0.325 -2.517 -1.589
Cl 4.032 1.591 3.164
H -2.200 2.776 -0.158

## CC(=O)N[C@@H]1CO[C@@H](/C=N\c2cn[nH]n2)[C@H]1C(=O)CC#N, C12H14N6O3

Harmonic vibrations (cm^-1): 23, 42, 49, 58, 76, 86, 101, 106, 121, 134, 146, 162, 197, 208, 222, 269, 313, 336, 364, 380, 392, 419, 434, 454, 502, 518, 566, 604, 612, 622, 649, 672, 720, 729, 738, 751, 804, 867, 877, 904, 927, 940, 953, 971, 977, 988, 992, 1022, 1023, 1039, 1062, 1070, 1110, 1127, 1150, 1163, 1184, 1216, 1230, 1248, 1253, 1257, 1276, 1306, 1312, 1316, 1326, 1343, 1376, 1387, 1401, 1410, 1414, 1419, 1440, 1480, 1493, 1496, 1516, 1542, 1549, 1690, 1729, 1774, 2297, 3030, 3049, 3059, 3095, 3104, 3123, 3126, 3136, 3137, 3143, 3152, 3287, 3598, 3636
Zero-point energy: 712 kJ/mol
Entropy at 298.15 K (vibrations below 60 cm^-1 counted as 60): 601.4 J/(mol K)
Rotational constants (GHz): 0.498, 0.251, 0.204

35
C12H14N6O3
N 2.942 -1.337 -1.159
H -1.682 -1.444 1.301
H 0.965 -2.516 0.958
H -2.401 0.722 1.984
C 0.604 -0.469 1.352
N 2.138 1.458 -0.020
C -2.224 -2.993 -2.439
H -1.422 -2.958 -3.173
C 1.974 2.656 0.551
O 0.494 -0.053 2.481
C -0.649 1.474 0.179
C -1.732 -0.692 0.517
N 0.942 2.961 1.431
N 3.845 2.774 -0.639
C -2.564 0.511 0.924
N -2.265 -1.316 -0.672
C 2.328 -1.461 -0.187
O -2.073 1.567 0.114
H 3.265 4.491 0.433
H -2.505 -4.034 -2.302
N 3.257 1.593 -0.707
C -0.178 2.362 1.313
C 3.049 3.473 0.169
H 2.256 -1.713 1.892
H -0.938 2.597 2.053
H -3.078 -2.433 -2.811
O -0.813 -3.023 -0.505
C 1.574 -1.611 1.052
H 3.639 0.811 -1.218
H -0.257 1.876 -0.754
H -3.629 0.398 0.736
H 0.040 -0.385 -0.703
C -0.338 -0.045 0.257
H -2.864 -0.780 -1.276
C -1.700 -2.462 -1.132

## CC(=O)N[C@@H]1CO[C@H](/C=N/c2cn[nH]n2)[C@@H]1C(=O)CC#N, C12H14N6O3

Harmonic vibrations (cm^-1): 19, 32, 39, 50, 60, 78, 88, 103, 107, 115, 143, 170, 186, 194, 212, 231, 277, 315, 352, 355, 410, 437, 443, 472, 486, 529, 537, 577, 594, 613, 693, 706, 718, 723, 736, 765, 837, 856, 890, 902, 924, 932, 950, 963, 970, 987, 998, 1021, 1028, 1034, 1067, 1078, 1086, 1136, 1148, 1161, 1172, 1223, 1226, 1240, 1250, 1253, 1280, 1308, 1316, 1339, 1345, 1366, 1379, 1390, 1399, 1400, 1413, 1426, 1461, 1484, 1489, 1496, 1520, 1544, 1561, 1708, 1727, 1776, 2307, 3041, 3051, 3054, 3066, 3081, 3102, 3106, 3115, 3129, 3137, 3154, 3279, 3568, 3679
Zero-point energy: 711 kJ/mol
Entropy at 298.15 K (vibrations below 60 cm^-1 counted as 60): 611.8 J/(mol K)
Rotational constants (GHz): 0.407, 0.247, 0.217

35
C12H14N6O3
C 0.458 -1.690 1.098
C 0.054 -0.816 2.293
H 0.645 -2.701 1.471
O -0.627 -2.325 -2.483
H 1.242 -2.651 -1.259
C -0.827 -1.732 0.233
O -1.294 -1.181 2.519
H -0.738 5.087 -0.744
C 2.612 -1.238 -1.934
H 0.611 -1.076 3.191
H -1.084 0.918 -2.704
H 0.177 0.058 -3.608
H 0.569 3.636 2.777
N -0.559 1.257 1.218
C 2.083 -2.079 -0.866
C 0.215 0.668 2.039
N -0.836 3.147 -0.141
N 0.045 4.796 1.112
N -0.534 4.426 -0.018
H 2.855 -2.778 -0.537
H -1.519 -0.297 -3.933
H 1.015 1.185 2.570
H -0.951 -2.707 -0.231
H -2.586 -2.300 1.419
C 0.147 3.656 1.790
H -0.945 0.198 -0.601
N -0.823 -0.774 -0.848
C -0.759 -1.155 -2.152
C 1.683 -1.239 0.346
C -1.931 -1.445 1.269
C -0.809 -0.033 -3.154
N 2.986 -0.561 -2.792
O 2.345 -0.292 0.699
H -2.520 -0.584 0.955
C -0.399 2.623 1.005